## Electron affinities of radicals, calculated (isolated molecules, 298.15 K, ±2 kJ/mol)

radical: anion; electron affinity (kJ/mol)
CSCOC(=O)[C](N)C(C)C: CSCOC(=O)[C-](N)C(C)C; 127
CSCOC(=O)C([NH])C(C)C: CSCOC(=O)C([NH-])C(C)C; 156
[O]CC1CSC(F)C1: [O-]CC1CSC(F)C1; 227
CC([O])(O)C1CC1: CC([O-])(O)C1CC1; 247
Cc1cc(Cc2ccccc2)nc([S])n1: Cc1cc(Cc2ccccc2)nc([S-])n1; 269
[O]N=C(CCCl)c1ccc([N+](=O)[O-])cc1: O=[N+]([O-])c1ccc(C(CCCl)=N[O-])cc1; 273
CSC[N]S(=O)(=O)c1cccc(C(=O)O)c1: CSC[N-]S(=O)(=O)c1cccc(C(=O)O)c1; 348
CSCNS(=O)(=O)c1cccc(C([O])=O)c1: CSCNS(=O)(=O)c1cccc(C(=O)[O-])c1; 396